Effects of one substituent (computed, gas phase, 298.15 K, from a machine-learned potential, ±2 kJ/mol):

Bond dissociation enthalpy

| substituent | molecule | product | bond dissociation enthalpy (kJ/mol) |
| --- | --- | --- | --- |
| isopropyl | CCNC(=O)OCC(C)C | [CH2]C + CC(C)COC([NH])=O | 401 |
| aminomethyl | CCNC(=O)OCCN | [CH2]C + [NH]C(=O)OCCN | 401 |
| dimethylamino | CCNC(=O)OCN(C)C | [CH2]C + CN(C)COC([NH])=O | 401 |
| mercapto | CCNC(=O)OCS | [CH2]C + [NH]C(=O)OCS | 406 |
| methylsulfonyl | CCNC(=O)OCS(C)(=O)=O | [CH2]C + CS(=O)(=O)COC([NH])=O | 411 |
| hydroxy | CCNC(=O)OCO | [CH2]C + [NH]C(=O)OCO | 408 |
| nitro | CCNC(=O)OC[N+](=O)[O-] | [CH2]C + [NH]C(=O)OC[N+](=O)[O-] | 413 |
| ethyl | CCCOC(=O)NCC | CCCOC([NH])=O + [CH2]C | 401 |
| fluoro | CCNC(=O)OCF | [CH2]C + [NH]C(=O)OCF | 409 |
| benzyl | CCNC(=O)OCCc1ccccc1 | [CH2]C + [NH]C(=O)OCCc1ccccc1 | 402 |
| tert-butyl | CCNC(=O)OCC(C)(C)C | [CH2]C + CC(C)(C)COC([NH])=O | 400 |
| ethynyl | C#CCOC(=O)NCC | C#CCOC([NH])=O + [CH2]C | 404 |
| chloro | CCNC(=O)OCCl | [CH2]C + [NH]C(=O)OCCl | 400 |
| cyclopropyl | CCNC(=O)OCC1CC1 | [CH2]C + [NH]C(=O)OCC1CC1 | 402 |
| phenyl | CCNC(=O)OCc1ccccc1 | [CH2]C + [NH]C(=O)OCc1ccccc1 | 403 |
| methoxy | CCNC(=O)OCOC | [CH2]C + COCOC([NH])=O | 406 |
| H | CCNC(=O)OC | [CH2]C + COC([NH])=O | 401 |
| acetyl | CCNC(=O)OCC(C)=O | [CH2]C + CC(=O)COC([NH])=O | 404 |
| acetoxy | CCNC(=O)OCOC(C)=O | [CH2]C + CC(=O)OCOC([NH])=O | 406 |
| methyl | CCNC(=O)OCC | [CH2]C + CCOC([NH])=O | 401 |

| substituent | molecule | product | bond dissociation enthalpy (kJ/mol) |
| --- | --- | --- | --- |
| carbamoyl | C=Cc1cccc(C(N)=O)c1 | C=Cc1c[c]cc(C(N)=O)c1 + [H] | 472 |
| cyano | C=Cc1cccc(C#N)c1 | C=Cc1c[c]cc(C#N)c1 + [H] | 474 |
| benzyl | C=Cc1cccc(Cc2ccccc2)c1 | C=Cc1c[c]cc(Cc2ccccc2)c1 + [H] | 470 |
| aminomethyl | C=Cc1cccc(CN)c1 | C=Cc1c[c]cc(CN)c1 + [H] | 471 |
| methyl | C=Cc1cccc(C)c1 | C=Cc1c[c]cc(C)c1 + [H] | 470 |
| bromo | C=Cc1cccc(Br)c1 | C=Cc1c[c]cc(Br)c1 + [H] | 472 |
| methylthio | C=Cc1cccc(SC)c1 | C=Cc1c[c]cc(SC)c1 + [H] | 471 |
| fluoro | C=Cc1cccc(F)c1 | C=Cc1c[c]cc(F)c1 + [H] | 472 |
| amino | C=Cc1cccc(N)c1 | C=Cc1c[c]cc(N)c1 + [H] | 471 |
| phenyl | C=Cc1cccc(-c2ccccc2)c1 | C=Cc1c[c]cc(-c2ccccc2)c1 + [H] | 471 |
| vinyl | C=Cc1cccc(C=C)c1 | C=Cc1c[c]cc(C=C)c1 + [H] | 471 |
| acetyl | C=Cc1cccc(C(C)=O)c1 | C=Cc1c[c]cc(C(C)=O)c1 + [H] | 472 |
| nitro | C=Cc1cccc([N+](=O)[O-])c1 | C=Cc1c[c]cc([N+](=O)[O-])c1 + [H] | 475 |
| methoxycarbonyl | C=Cc1cccc(C(=O)OC)c1 | C=Cc1c[c]cc(C(=O)OC)c1 + [H] | 472 |
| H | C=Cc1ccccc1 | C=Cc1c[c]ccc1 + [H] | 471 |
| isopropyl | C=Cc1cccc(C(C)C)c1 | C=Cc1c[c]cc(C(C)C)c1 + [H] | 470 |
| methylsulfonyl | C=Cc1cccc(S(C)(=O)=O)c1 | C=Cc1c[c]cc(S(C)(=O)=O)c1 + [H] | 474 |
| trifluoromethyl | C=Cc1cccc(C(F)(F)F)c1 | C=Cc1c[c]cc(C(F)(F)F)c1 + [H] | 474 |
| chloro | C=Cc1cccc(Cl)c1 | C=Cc1c[c]cc(Cl)c1 + [H] | 472 |
| cyclopropyl | C=Cc1cccc(C2CC2)c1 | C=Cc1c[c]cc(C2CC2)c1 + [H] | 470 |

Deprotonation enthalpy

| substituent | molecule | product | deprotonation enthalpy (kJ/mol) |
| --- | --- | --- | --- |
| methylsulfonyl | CN(C)C(N)C(=O)OCS(C)(=O)=O | CN(C)C(N)C(=O)O[CH-]S(C)(=O)=O | 1508 |
| carbamoyl | CN(C)C(N)C(=O)OCC(N)=O | CN(C)C(N)C(=O)O[CH-]C(N)=O | 1533 |
| acetyl | CC(=O)COC(=O)C(N)N(C)C | CC(=O)[CH-]OC(=O)C(N)N(C)C | 1488 |
| formyl | CN(C)C(N)C(=O)OCC=O | CN(C)C(N)C(=O)O[CH-]C=O | 1477 |
| cyano | CN(C)C(N)C(=O)OCC#N | CN(C)C(N)C(=O)O[CH-]C#N | 1506 |
| nitro | CN(C)C(N)C(=O)OC[N+](=O)[O-] | CN(C)C(N)C(=O)O[CH-][N+](=O)[O-] | 1458 |
| methoxycarbonyl | COC(=O)COC(=O)C(N)N(C)C | COC(=O)[CH-]OC(=O)C(N)N(C)C | 1520 |
| carboxy | CN(C)C(N)C(=O)OCC(=O)O | CN(C)C(N)C(=O)O[CH-]C(=O)O | 1506 |